# Conformers, computed (isolated molecules, atoms numbered as in the SMILES, hydrogens last, ±0.4 kJ/mol)

## O=C(C[C@H]1NCC[C@H]2CCCC[C@H]21)c1ccn[nH]1

{"conformer": "1", "shape": "O1-C2-C3-C4 -4°; C2-C3-C4-N5 70°; O1-C2-C14-C15 -179°; C3 on C4 equatorial; C9 on C8 equatorial; C12 on C13 axial; C7 on C8 axial; C4 on C13 equatorial", "delta_e_kj_per_mol": 0.0}
{"conformer": "2", "shape": "O1-C2-C3-C4 -84°; C2-C3-C4-N5 73°; O1-C2-C14-C15 180°; C3 on C4 equatorial; C9 on C8 equatorial; C12 on C13 axial; C7 on C8 axial; C4 on C13 equatorial", "delta_e_kj_per_mol": 2.5}
{"conformer": "3", "shape": "O1-C2-C3-C4 81°; C2-C3-C4-N5 73°; O1-C2-C14-C15 -178°; C3 on C4 equatorial; C9 on C8 equatorial; C12 on C13 axial; C7 on C8 axial; C4 on C13 equatorial", "delta_e_kj_per_mol": 3.6}
{"conformer": "4", "shape": "O1-C2-C3-C4 64°; C2-C3-C4-N5 63°; O1-C2-C14-C15 179°; C3 on C4 equatorial; C9 on C8 equatorial; C12 on C13 axial; C7 on C8 axial; C4 on C13 equatorial", "delta_e_kj_per_mol": 7.5}
{"conformer": "5", "shape": "O1-C2-C3-C4 -124°; C2-C3-C4-N5 -78°; O1-C2-C14-C15 -12°; C3 on C4 equatorial; C9 on C8 equatorial; C12 on C13 axial; C7 on C8 axial; C4 on C13 equatorial; hydrogen bond N18-H···N5 1.87 Å", "delta_e_kj_per_mol": 12.8}

## O=C(C[C@H]1NCC[C@H]2CCCC[C@@H]21)c1ccn[nH]1

{"conformer": "1", "shape": "O1-C2-C3-C4 4°; C2-C3-C4-N5 65°; O1-C2-C14-C15 -179°; C3 on C4 equatorial; C9 on C8 equatorial; C12 on C13 equatorial; C7 on C8 equatorial; C4 on C13 equatorial; hydrogen bond N5-H···O1 2.26 Å", "delta_e_kj_per_mol": 0.0}
{"conformer": "2", "shape": "O1-C2-C3-C4 -83°; C2-C3-C4-N5 74°; O1-C2-C14-C15 180°; C3 on C4 equatorial; C9 on C8 equatorial; C12 on C13 equatorial; C7 on C8 equatorial; C4 on C13 equatorial", "delta_e_kj_per_mol": 3.1}
{"conformer": "3", "shape": "O1-C2-C3-C4 -37°; C2-C3-C4-N5 154°; O1-C2-C14-C15 180°; C3 on C4 equatorial; C9 on C8 equatorial; C12 on C13 equatorial; C7 on C8 equatorial; C4 on C13 equatorial", "delta_e_kj_per_mol": 5.8}
{"conformer": "4", "shape": "O1-C2-C3-C4 -75°; C2-C3-C4-N5 -59°; O1-C2-C14-C15 -175°; C3 on C4 equatorial; C9 on C8 equatorial; C12 on C13 equatorial; C7 on C8 equatorial; C4 on C13 equatorial", "delta_e_kj_per_mol": 6.2}
{"conformer": "5", "shape": "O1-C2-C3-C4 2°; C2-C3-C4-N5 65°; O1-C2-C14-C15 0°; C3 on C4 equatorial; C9 on C8 equatorial; C12 on C13 equatorial; C7 on C8 equatorial; C4 on C13 equatorial; hydrogen bond N5-H···O1 2.23 Å", "delta_e_kj_per_mol": 12.7}

## O=C(C[C@H]1NCC[C@@H]2CCCC[C@H]21)c1ccn[nH]1

{"conformer": "1", "shape": "O1-C2-C3-C4 115°; C2-C3-C4-N5 100°; O1-C2-C14-C15 8°; hydrogen bond N18-H···N5 1.90 Å", "delta_e_kj_per_mol": 0.0}
{"conformer": "2", "shape": "O1-C2-C3-C4 62°; C2-C3-C4-N5 61°; O1-C2-C14-C15 179°", "delta_e_kj_per_mol": 4.2}
{"conformer": "3", "shape": "O1-C2-C3-C4 62°; C2-C3-C4-N5 62°; O1-C2-C14-C15 177°", "delta_e_kj_per_mol": 6.1}
{"conformer": "4", "shape": "O1-C2-C3-C4 -90°; C2-C3-C4-N5 -64°; O1-C2-C14-C15 -178°", "delta_e_kj_per_mol": 7.8}
{"conformer": "5", "shape": "O1-C2-C3-C4 -111°; C2-C3-C4-N5 38°; O1-C2-C14-C15 -170°", "delta_e_kj_per_mol": 7.9}

## CC#CCC#CCO

{"conformer": "1", "shape": "C6-C7-O8-H16 -49°", "delta_e_kj_per_mol": 0.0}
{"conformer": "2", "shape": "C6-C7-O8-H16 47°", "delta_e_kj_per_mol": 0.3}
{"conformer": "3", "shape": "C6-C7-O8-H16 50°", "delta_e_kj_per_mol": 0.7}
{"conformer": "4", "shape": "C6-C7-O8-H16 -180°", "delta_e_kj_per_mol": 7.4}

16
CC#CCC#CCO conformer 1, 0.0 kJ/mol
C 3.15 1.12 1.58
C 1.81 1.26 1.00
C 0.71 1.37 0.53
C -0.63 1.52 -0.04
C -1.15 0.27 -0.60
C -1.59 -0.75 -1.07
C -2.10 -2.03 -1.59
O -2.61 -2.87 -0.58
H 3.15 1.40 2.63
H 3.86 1.75 1.05
H 3.49 0.09 1.50
H -1.32 1.88 0.73
H -0.61 2.28 -0.83
H -2.92 -1.85 -2.27
H -1.30 -2.52 -2.15
H -1.95 -2.92 0.12

16
CC#CCC#CCO conformer 2, 0.3 kJ/mol
C 2.06 1.69 -2.46
C 1.52 0.54 -1.74
C 1.08 -0.40 -1.14
C 0.55 -1.56 -0.41
C -0.46 -1.19 0.58
C -1.29 -0.89 1.41
C -2.28 -0.45 2.39
O -1.96 0.80 2.97
H 1.27 2.40 -2.70
H 2.52 1.38 -3.40
H 2.81 2.20 -1.87
H 0.12 -2.27 -1.12
H 1.37 -2.08 0.09
H -2.32 -1.16 3.22
H -3.27 -0.43 1.92
H -1.73 1.40 2.26

16
CC#CCC#CCO conformer 3, 0.7 kJ/mol
C 2.71 -2.33 1.38
C 1.40 -1.90 0.91
C 0.32 -1.54 0.52
C -1.00 -1.12 0.03
C -1.01 0.27 -0.44
C -1.03 1.41 -0.84
C -1.09 2.80 -1.29
O -2.41 3.31 -1.37
H 2.79 -3.41 1.35
H 2.88 -2.00 2.41
H 3.50 -1.91 0.76
H -1.31 -1.77 -0.79
H -1.74 -1.23 0.82
H -0.47 3.42 -0.63
H -0.68 2.89 -2.29
H -2.84 3.12 -0.53

16
CC#CCC#CCO conformer 4, 7.4 kJ/mol
C -1.15 3.61 0.81
C -1.05 2.16 0.94
C -0.97 0.96 1.04
C -0.89 -0.49 1.18
C -0.00 -1.11 0.19
C 0.72 -1.64 -0.62
C 1.60 -2.26 -1.60
O 1.65 -3.66 -1.37
H -0.54 4.11 1.55
H -2.18 3.94 0.94
H -0.81 3.93 -0.18
H -0.53 -0.74 2.18
H -1.89 -0.92 1.08
H 2.60 -1.81 -1.51
H 1.22 -2.04 -2.61
H 2.24 -4.04 -2.02

## CC(=O)N[C@H]1CC=CCC1

{"conformer": "1", "shape": "C1-C2-N4-C5 175°; C2-N4-C5-C6 161°", "delta_e_kj_per_mol": 0.0}
{"conformer": "2", "shape": "C1-C2-N4-C5 176°; C2-N4-C5-C6 159°", "delta_e_kj_per_mol": 0.8}
{"conformer": "3", "shape": "C1-C2-N4-C5 179°; C2-N4-C5-C6 -63°", "delta_e_kj_per_mol": 7.8}
{"conformer": "4", "shape": "C1-C2-N4-C5 -14°; C2-N4-C5-C6 153°", "delta_e_kj_per_mol": 11.2}
{"conformer": "5", "shape": "C1-C2-N4-C5 -12°; C2-N4-C5-C6 154°", "delta_e_kj_per_mol": 11.6}

## C[C@H]1[C@H](CNc2ncc[nH]2)CCSCC[C@H]1O

{"conformer": "1", "shape": "C2-C3-C4-N5 66°; C3-C4-N5-C6 -115°; C4-N5-C6-N7 121°; C15-C16-O17-H38 -177°; hydrogen bond N5-H···O17 2.05 Å; hydrogen bond O17-H···N7 2.08 Å", "delta_e_kj_per_mol": 0.0}
{"conformer": "2", "shape": "C2-C3-C4-N5 63°; C3-C4-N5-C6 172°; C4-N5-C6-N7 16°; C15-C16-O17-H38 167°", "delta_e_kj_per_mol": 11.2}
{"conformer": "3", "shape": "C2-C3-C4-N5 163°; C3-C4-N5-C6 -72°; C4-N5-C6-N7 -92°; C15-C16-O17-H38 50°", "delta_e_kj_per_mol": 14.3}
{"conformer": "4", "shape": "C2-C3-C4-N5 61°; C3-C4-N5-C6 163°; C4-N5-C6-N7 -155°; C15-C16-O17-H38 -175°; hydrogen bond N5-H···O17 2.22 Å", "delta_e_kj_per_mol": 15.5}
{"conformer": "5", "shape": "C2-C3-C4-N5 172°; C3-C4-N5-C6 92°; C4-N5-C6-N7 13°; C15-C16-O17-H38 -54°", "delta_e_kj_per_mol": 20.1}